A distorted molecule: computed positions (bohr), displacements from the relaxed shape (bohr), forces (hartree/bohr, ±0.00018) and work on the way back, half of force times distance (hartree); atoms in the order of the SMILES, hydrogens last

## CCC(=O)/N=C\[Si](C)(C)C

atom x y z dx dy dz Fx Fy Fz work
C1 -4.714 -2.709 3.376 0.226 0.250 -0.029 -0.0985 -0.1082 -0.0160 0.0244
C2 -4.702 -0.303 2.435 -0.173 -0.024 -0.047 0.2089 0.0762 -0.0182 0.0186
C3 -3.503 -0.003 -0.359 -0.090 0.165 -0.223 -0.0193 0.0119 0.0635 0.0052
O4 -3.144 -1.854 -1.549 -0.011 0.139 -0.058 0.0116 -0.0462 -0.0380 0.0022
N5 -2.969 2.394 -1.257 -0.089 0.095 -0.289 0.0871 0.0164 0.0257 0.0068
C6 -0.250 3.089 -1.270 0.362 0.188 0.285 -0.1093 -0.1271 0.0095 0.0304
Si7 2.401 0.523 -1.540 0.002 -0.406 -0.200 0.0288 0.1993 0.1602 0.0564
C8 5.199 3.382 -0.867 0.198 0.093 0.152 0.0108 -0.0920 0.0037 0.0029
C9 2.178 -0.995 1.392 -0.150 0.171 -0.103 0.0100 -0.0526 0.1029 0.0105
C10 2.682 -1.035 -4.082 -0.066 -0.112 0.226 0.1766 0.1293 -0.1513 0.0302
H11 -5.666 -2.867 5.155 0.146 0.084 -0.112 -0.0106 0.0059 0.0119 0.0012
H12 -6.062 -3.697 1.949 0.091 0.298 -0.163 0.0158 -0.0010 0.0265 0.0016
H13 -3.308 -4.022 3.564 -0.152 -0.045 0.033 0.0562 -0.0147 -0.0058 0.0040
H14 -6.303 0.503 2.414 -0.008 -0.282 -0.010 -0.1179 0.0662 0.0068 0.0089
H15 -3.140 0.764 3.784 0.142 -0.024 0.049 -0.0427 -0.0042 -0.0351 0.0038
H16 -0.739 4.555 -2.267 -0.322 -0.272 0.018 0.0177 0.1047 -0.0516 0.0176
H17 4.711 4.192 0.969 -0.095 -0.200 0.256 0.0037 0.0041 -0.0090 0.0017
H18 7.219 2.419 -0.887 0.386 0.072 0.072 -0.0405 0.0238 0.0039 0.0068
H19 4.971 4.451 -2.512 -0.056 -0.151 0.095 0.0013 0.0303 -0.0174 0.0032
H20 1.899 0.143 3.452 0.105 0.272 0.256 -0.0029 -0.0265 -0.0657 0.0122
H21 0.910 -2.668 1.205 -0.112 0.069 -0.042 -0.0081 0.0165 0.0101 -0.0008
H22 3.882 -2.168 1.968 -0.327 -0.217 0.157 -0.0055 0.0186 -0.0143 0.0022
H23 4.322 -1.975 -4.304 -0.193 0.012 -0.011 0.0559 -0.0372 0.0003 0.0056
H24 2.701 0.219 -5.872 -0.059 -0.084 0.091 -0.0047 -0.0141 0.0305 -0.0021
H25 1.379 -2.014 -4.220 0.198 0.231 0.274 -0.2244 -0.1794 -0.0330 0.0475

Sum of the work: 0.3010 hartree. Energy above the relaxed shape: 0.2983 hartree